Computed geometry (gas phase, Å, at the energy minimum)

27
C8H14F3NO
H -1.694 -0.007 1.795
C -3.074 -0.425 -0.550
C -0.846 0.247 -1.333
H -3.628 0.041 -1.358
H -2.878 -1.475 -0.813
H 2.372 0.640 2.321
F -1.490 2.344 -2.238
C -1.206 1.080 -2.544
H 0.333 1.227 1.480
H -1.043 -1.338 0.813
C 0.247 0.356 0.825
F -2.258 0.587 -3.212
O 1.164 -0.632 1.246
F -0.177 1.096 -3.405
H 3.419 -1.979 1.132
H -0.695 -0.779 -1.705
C 3.344 -1.248 1.934
C 0.421 0.767 -0.650
N -1.844 0.300 -0.279
H 4.343 -0.881 2.166
C 2.449 -0.107 1.522
H 2.941 -1.743 2.815
H -3.692 -0.405 0.345
C -1.151 -0.245 0.882
H 1.321 0.333 -1.078
H 0.474 1.849 -0.750
H 2.850 0.399 0.637

Structure: CCO[C@H]1C[C@H](C(F)(F)F)N(C)C1

31
C13H15NO2
C 2.806 0.701 1.417
C 1.014 -0.086 -0.070
C 3.282 3.853 3.486
H -0.913 -2.725 -3.039
C -1.543 -0.869 -2.181
H 2.811 3.797 4.468
C -2.514 -4.098 -1.547
H 0.914 3.968 2.172
C -4.255 -2.425 -2.153
H -4.653 -2.382 -3.169
C 1.446 3.048 1.963
H -2.221 -1.876 -3.896
O -2.217 0.117 -2.201
N -0.105 0.108 -0.656
H -3.244 -4.680 -1.002
H 3.129 4.861 3.105
H -0.082 2.291 0.656
C 1.562 0.924 0.831
C 0.881 2.114 1.114
H -1.497 -4.465 -1.571
H -4.274 -1.407 -1.764
H 4.337 1.463 2.709
C -2.859 -2.967 -2.164
H -4.911 -3.048 -1.549
H 1.578 -1.001 -0.235
C 3.366 1.647 2.269
H 3.342 -0.215 1.201
H 4.350 3.696 3.620
O -0.395 -1.023 -1.453
C 2.696 2.832 2.555
C -1.831 -2.156 -2.918

Structure: C=C(C)CC(=O)O/N=C/c1ccc(C)cc1

20
C7H8F3NO
C -1.942 -0.284 1.034
H 0.975 -2.195 1.775
C 0.617 -0.380 -0.887
F 0.883 3.253 -1.505
H -0.316 1.040 1.223
C 1.251 2.064 -1.013
O 1.177 -1.103 -1.688
H -0.274 -0.321 2.307
H -4.123 -0.693 0.573
C -0.519 -0.024 1.288
H 0.088 0.990 -2.391
H -0.328 -2.731 0.694
C 0.201 1.024 -1.311
F 2.431 1.757 -1.542
C -3.100 -0.501 0.784
C 0.595 -2.151 0.756
H 1.324 -2.567 0.072
F 1.440 2.231 0.307
H -0.737 1.353 -0.871
N 0.356 -0.764 0.396

Structure: C#CCN(C)C(=O)CC(F)(F)F

16
C7H8S
H -0.829 -0.425 1.939
H 1.072 -1.909 1.730
H -1.500 -1.547 0.763
H -1.349 2.829 -2.109
H 2.387 -0.863 -0.474
C 0.700 -1.504 0.791
C -0.626 0.262 -0.083
C -0.911 2.046 -1.514
H 0.620 -2.327 0.082
C -1.545 1.172 -0.673
H -2.610 1.186 -0.501
C 1.646 -0.431 0.197
C 0.661 0.469 -0.484
C -0.690 -0.839 0.937
S 0.789 1.772 -1.582
H 2.184 0.107 0.980

Structure: c1cc2c(s1)CCC2

20
C7H9NO2S
C -2.326 -1.692 -0.075
H -1.447 -1.812 -1.894
H -3.259 -1.286 -0.450
O -1.641 -0.492 0.426
H 0.621 0.587 2.444
H 3.396 1.829 -1.565
C 0.019 0.692 1.548
H -0.779 1.414 1.721
H -2.494 -2.340 0.780
H 0.906 2.552 -2.425
O 0.266 1.750 -0.628
H -0.785 -2.802 -0.744
C 0.886 1.164 0.434
C 2.455 1.695 -1.063
H 2.951 0.682 0.893
C 1.238 2.067 -1.526
S 0.006 -2.068 1.771
C 2.224 1.102 0.221
C -0.597 -0.650 1.221
N -1.639 -2.389 -1.089

Structure: NCOC(=S)Cc1ccco1